# Heats of reaction, calculated (isolated molecules, 298.15 K, ±0.02 to 0.05 eV)

reaction: type; heat of reaction (eV)
- C#C (acetylene) + CCNC(=O)NCCO ⇌ C#CCNC(=O)NCCO + C (methane): reverse of the exchange of groups with methane; -0.162
- O=S(=O)(NC1CCCC2CC(Cl)COCC2N1)c1ccccc1 + Cl (hydrogen chloride) ⇌ O=S(=O)(NC1CCCC2CCCOCC2N1)c1ccccc1 + ClCl (chlorine): reverse of the chlorination of a saturated carbon; 1.308
- OCCC(Cl)(Cl)CO + Cl (hydrogen chloride) ⇌ OCCC(Cl)CO + ClCl (chlorine): reverse of the chlorination of a saturated carbon; 1.209
- COC1CC=CCC1[Si](C)(C)C ⇌ COC=C[Si](C)(C)C + C=CC=C (1,3-butadiene): reverse of the Diels-Alder reaction with 1,3-butadiene; 1.500
- C=CC(O)C(=O)OC(Cl)Cc1ccccc1 + Cl (hydrogen chloride) ⇌ C=CC(O)C(=O)OCCc1ccccc1 + ClCl (chlorine): reverse of the chlorination of a saturated carbon; 1.311
- N#CC(O)C(Cl)C(=O)CBr + Cl (hydrogen chloride) ⇌ N#CC(O)CC(=O)CBr + ClCl (chlorine): reverse of the chlorination of a saturated carbon; 1.060
- NCNS(=O)(=O)c1cccc(C(N)=O)c1 + Br (hydrogen bromide) ⇌ NC(=O)c1cccc(S(=O)(=O)NCBr)c1 + N (ammonia): reverse of the exchange of bromine for amino; -0.134
- CSc1cc(C(=O)O[Si](CCl)(CC(=O)O)C[Si](C)(C)C)cnn1 + Cl (hydrogen chloride) ⇌ CSc1cc(C(=O)O[Si](C)(CC(=O)O)C[Si](C)(C)C)cnn1 + ClCl (chlorine): reverse of the chlorination of a saturated carbon; 1.044